**Calculated geometry of OCc1ccccc1OC(F)(F)F, C8H7F3O2 (isolated molecules, Å, at the energy minimum)**

Rotational constants (GHz): 1.185, 0.683, 0.489

20
C8H7F3O2
O 1.22 1.17 2.23
C 1.16 1.48 0.84
C -0.03 0.85 0.17
C -1.31 1.34 0.40
C -2.42 0.77 -0.20
C -2.27 -0.32 -1.06
C -1.01 -0.83 -1.30
C 0.09 -0.25 -0.68
O 1.37 -0.75 -0.98
C 1.77 -1.82 -0.29
F 2.99 -2.13 -0.67
F 1.79 -1.59 1.04
F 0.98 -2.88 -0.47
H 1.37 0.23 2.31
H 1.06 2.57 0.79
H 2.08 1.20 0.34
H -1.42 2.19 1.06
H -3.41 1.18 -0.01
H -3.14 -0.76 -1.53
H -0.86 -1.67 -1.97